# Calculated conformers (gas phase, atoms numbered as in the SMILES, hydrogens last, machine-learned potential, ±0.4 kJ/mol)

## O=C(O)c1ccc(C2CC2)nn1

conformer	shape	relative energy (kJ/mol)
1	O1-C2-O3-H13 180°; O1-C2-C4-C5 0°; C6-C7-C8-C9 -147°; hydrogen bond O3-H···N12 1.99 Å	0.0
2	O1-C2-O3-H13 180°; O1-C2-C4-C5 0°; C6-C7-C8-C9 35°; hydrogen bond O3-H···N12 1.99 Å	5.1
3	O1-C2-O3-H13 -180°; O1-C2-C4-C5 0°; C6-C7-C8-C9 -41°; hydrogen bond O3-H···N12 1.99 Å	15.3

## O=C(O)c1ccc(Cc2ccccc2)nn1

conformer	shape	relative energy (kJ/mol)
1	O1-C2-O3-H17 180°; O1-C2-C4-C5 0°; C6-C7-C8-C9 65°; C7-C8-C9-C10 -111°; hydrogen bond O3-H···N16 1.99 Å	0.0
2	O1-C2-O3-H17 -180°; O1-C2-C4-C5 0°; C6-C7-C8-C9 -71°; C7-C8-C9-C10 107°; hydrogen bond O3-H···N16 1.99 Å	0.1
3	O1-C2-O3-H17 -180°; O1-C2-C4-C5 0°; C6-C7-C8-C9 44°; C7-C8-C9-C10 67°; hydrogen bond O3-H···N16 1.98 Å	0.3
4	O1-C2-O3-H17 180°; O1-C2-C4-C5 0°; C6-C7-C8-C9 -24°; C7-C8-C9-C10 103°; hydrogen bond O3-H···N16 1.99 Å	0.7
5	O1-C2-O3-H17 0°; O1-C2-C4-C5 1°; C6-C7-C8-C9 64°; C7-C8-C9-C10 66°	16.5